Calculated positions (Å), displacements from the relaxed shape (Å), forces (eV/Å, ±0.009) and work on the way back, half of force times distance (eV), distorted molecules. Atoms in the order of the SMILES, hydrogens last

# C=C[C@H](O)O/C=C\N

Positions:
C1 3.040 0.785 0.497
C2 1.822 0.861 -0.079
C3 0.536 0.583 0.834
O4 0.724 -0.103 1.754
O5 -0.247 -0.360 -0.252
C6 -1.449 -0.458 0.315
C7 -2.376 -0.470 -0.787
N8 -2.276 -0.421 -2.078
H9 3.134 0.398 1.636
H10 3.836 1.020 0.139
H11 1.693 1.219 -0.973
H12 0.137 1.368 1.087
H13 1.339 -0.963 1.545
H14 -1.544 -0.387 1.548
H15 -3.502 -0.794 -0.314
H16 -1.217 -0.637 -2.256
H17 -2.849 -1.035 -2.807

Displacements:
C1 0.033 -0.010 -0.065
C2 0.028 -0.009 -0.104
C3 -0.002 0.097 0.082
O4 -0.039 0.174 -0.145
O5 0.014 -0.159 -0.064
C6 0.106 -0.030 0.075
C7 0.131 0.178 -0.121
N8 0.033 0.139 -0.031
H9 -0.017 -0.053 0.059
H10 -0.046 -0.068 0.138
H11 0.045 -0.015 0.010
H12 0.136 -0.003 -0.015
H13 0.065 0.083 -0.088
H14 0.181 0.071 0.243
H15 0.011 0.059 0.020
H16 0.117 -0.037 0.046
H17 0.002 0.184 -0.228

Forces:
C1 -9.752 -3.678 6.759
C2 0.644 -1.284 6.657
C3 5.423 -2.551 -15.864
O4 4.371 -10.844 11.272
O5 2.959 2.476 2.327
C6 -3.467 -0.143 -2.333
C7 -5.516 -2.267 10.421
N8 3.513 -1.787 -6.393
H9 -0.398 0.975 -2.677
H10 9.127 2.578 -4.637
H11 -0.812 1.828 -4.915
H12 -5.274 8.278 1.644
H13 -2.178 3.151 0.537
H14 -0.352 -0.413 -3.769
H15 2.735 1.236 -1.620
H16 -2.347 0.820 -0.296
H17 1.324 1.626 2.887

Work:
C1 0.362
C2 0.331
C3 0.780
O4 1.846
O5 0.251
C6 0.269
C7 1.194
N8 -0.033
H9 0.101
H10 0.618
H11 0.057
H12 0.383
H13 -0.036
H14 0.504
H15 -0.035
H16 0.159
H17 0.178

Sum of the work: 6.929 eV. Energy above the relaxed shape: 6.670 eV

# CC(C)(C)[C@H]1O[C@H]1F

Positions:
C1 -0.811 1.397 0.783
C2 0.117 0.288 0.266
C3 0.881 -0.275 1.447
C4 1.008 0.782 -0.860
C5 -0.907 -0.801 -0.269
O6 -1.420 -0.806 -1.620
C7 -0.573 -1.702 -1.378
F8 0.583 -1.826 -1.984
H9 -1.446 1.781 -0.061
H10 -1.558 1.017 1.549
H11 -0.242 2.218 1.141
H12 1.542 -1.045 1.080
H13 0.217 -0.723 2.222
H14 1.521 0.464 1.802
H15 1.454 1.700 -0.401
H16 0.381 1.206 -1.673
H17 1.739 0.133 -1.144
H18 -1.502 -1.140 0.495
H19 -0.984 -2.735 -1.394

Displacements:
C1 0.040 0.010 0.018
C2 0.051 0.009 0.021
C3 -0.023 0.006 0.054
C4 0.033 -0.070 -0.021
C5 -0.074 0.039 -0.030
O6 0.033 -0.086 -0.068
C7 0.007 0.069 -0.050
F8 0.002 -0.091 0.041
H9 0.034 0.008 -0.024
H10 -0.060 -0.004 -0.014
H11 0.014 0.008 -0.019
H12 -0.030 0.023 0.039
H13 -0.055 -0.030 0.041
H14 0.009 -0.046 -0.029
H15 -0.025 -0.034 0.041
H16 -0.017 0.057 0.040
H17 0.009 -0.005 0.010
H18 0.034 0.038 -0.025
H19 0.016 0.033 -0.026

Forces:
C1 -1.682 -0.493 -0.954
C2 -2.667 -0.863 -0.887
C3 -1.000 -1.823 -0.950
C4 -2.205 3.878 1.760
C5 4.039 0.612 -0.702
O6 -3.517 5.331 -1.495
C7 0.599 -6.555 2.899
F8 2.097 1.042 -1.182
H9 0.566 -0.260 0.625
H10 1.140 0.441 -0.647
H11 0.391 0.753 0.663
H12 0.172 -0.569 -0.002
H13 0.524 0.580 -0.431
H14 0.812 1.408 1.121
H15 0.276 -0.606 -0.555
H16 0.524 -0.755 0.197
H17 1.782 -1.747 -0.999
H18 -1.938 -0.844 1.268
H19 0.088 0.467 0.270

Work:
C1 0.045
C2 0.081
C3 0.020
C4 0.191
C5 0.127
O6 0.236
C7 0.297
F8 0.070
H9 -0.001
H10 0.031
H11 0.001
H12 0.009
H13 0.032
H14 0.045
H15 0.005
H16 0.022
H17 -0.007
H18 0.065
H19 -0.005

Sum of the work: 1.261 eV. Energy above the relaxed shape: 1.217 eV